Distorted molecules: calculated positions (Å), relaxed positions (Å), forces (kcal/mol/Å, ±0.2) and work on the way back, half of force times distance (kcal/mol); atoms in the order of the SMILES, hydrogens last

## FCCOC(=S)Cc1ccncc1

F1: at (3.596, 1.364, -1.313); relaxed (3.596, 1.364, -1.313); force (28.3, -10.2, -57.9); work (0.0)
C2: at (3.529, 0.675, -0.191); relaxed (3.337, 0.892, -0.040); force (-133.6, 158.0, 89.8); work (36.7)
C3: at (2.675, -0.451, -0.113); relaxed (2.675, -0.451, -0.113); force (2.4, -74.1, -28.8); work (0.0)
O4: at (1.375, -0.248, -0.670); relaxed (1.375, -0.248, -0.670); force (9.4, 13.9, 1.3); work (0.0)
C5: at (0.577, -1.305, -0.809); relaxed (0.577, -1.305, -0.809); force (1.7, -2.9, 1.2); work (0.0)
S6: at (0.948, -2.838, -0.404); relaxed (0.948, -2.838, -0.404); force (-1.2, -0.1, 0.1); work (0.0)
C7: at (-0.754, -0.862, -1.361); relaxed (-0.754, -0.862, -1.361); force (0.3, 0.8, 0.5); work (0.0)
C8: at (-1.547, -0.155, -0.289); relaxed (-1.547, -0.155, -0.289); force (-0.4, -0.1, 0.7); work (0.0)
C9: at (-1.457, 1.220, -0.104); relaxed (-1.457, 1.220, -0.104); force (-0.6, -0.4, 0.1); work (0.0)
C10: at (-2.184, 1.810, 0.924); relaxed (-2.184, 1.810, 0.924); force (0.4, -0.7, -0.2); work (0.0)
N11: at (-2.972, 1.132, 1.762); relaxed (-2.972, 1.132, 1.762); force (-0.1, 0.6, -0.3); work (0.0)
C12: at (-3.050, -0.188, 1.576); relaxed (-3.050, -0.188, 1.576); force (-0.3, -0.3, 0.5); work (0.0)
C13: at (-2.365, -0.871, 0.579); relaxed (-2.365, -0.871, 0.579); force (0.4, -0.2, -0.7); work (0.0)
H14: at (4.285, 0.804, 0.490); relaxed (4.285, 0.804, 0.490); force (57.6, -11.6, 18.9); work (0.0)
H15: at (2.699, 1.616, 0.465); relaxed (2.699, 1.616, 0.465); force (44.4, -52.1, -20.2); work (0.0)
H16: at (2.580, -0.890, 0.882); relaxed (2.580, -0.890, 0.882); force (5.9, 6.2, -1.1); work (0.0)
H17: at (3.237, -1.138, -0.745); relaxed (3.237, -1.138, -0.745); force (-15.4, -27.6, -3.6); work (0.0)
H18: at (-0.572, -0.185, -2.195); relaxed (-0.572, -0.185, -2.195); force (0.0, 0.1, -0.2); work (0.0)
H19: at (-1.288, -1.738, -1.714); relaxed (-1.288, -1.738, -1.714); force (0.1, -0.2, -0.1); work (0.0)
H20: at (-0.832, 1.823, -0.746); relaxed (-0.832, 1.823, -0.746); force (0.3, 0.4, -0.1); work (0.0)
H21: at (-2.130, 2.879, 1.081); relaxed (-2.130, 2.879, 1.081); force (0.0, 0.3, 0.1); work (0.0)
H22: at (-3.693, -0.726, 2.260); relaxed (-3.693, -0.726, 2.260); force (0.1, 0.1, -0.1); work (0.0)
H23: at (-2.467, -1.944, 0.483); relaxed (-2.467, -1.944, 0.483); force (0.1, 0.3, 0.1); work (0.0)

Sum of the work: 36.7 kcal/mol. Energy above the relaxed shape: 47.6 kcal/mol

## C[S@](=O)C1C=CC=C1

C1: at (1.685, -0.672, 0.704); relaxed (1.810, -0.690, 0.493); force (104.3, 5.1, -114.3); work (18.5)
S2: at (0.242, -1.135, 1.517); relaxed (0.385, -1.146, 1.485); force (131.6, 39.1, 136.8); work (7.0)
O3: at (0.367, -2.529, 1.355); relaxed (0.119, -2.579, 1.214); force (-37.2, -115.0, -21.2); work (9.0)
C4: at (-0.740, -0.303, 0.595); relaxed (-0.899, -0.206, 0.569); force (-122.5, 104.2, -128.1); work (16.5)
C5: at (-0.768, 1.398, 0.553); relaxed (-0.685, 1.274, 0.625); force (57.5, -40.8, 62.6); work (7.2)
C6: at (-0.685, 1.767, -0.765); relaxed (-0.615, 1.747, -0.634); force (31.2, 110.5, 63.8); work (4.2)
C7: at (-1.005, 0.724, -1.558); relaxed (-0.767, 0.636, -1.579); force (57.9, -178.9, -23.0); work (15.0)
C8: at (-0.741, -0.675, -0.886); relaxed (-0.930, -0.511, -0.892); force (23.7, 303.8, 56.4); work (22.5)
H9: at (1.773, -1.175, -0.608); relaxed (1.665, -1.041, -0.525); force (-28.0, 38.0, 80.0); work (7.4)
H10: at (2.641, -1.319, 0.882); relaxed (2.657, -1.193, 0.950); force (-42.6, 35.1, 23.7); work (2.7)
H11: at (1.886, 0.464, 0.603); relaxed (1.946, 0.389, 0.525); force (-3.9, -44.2, 8.2); work (1.2)
H12: at (-1.737, -0.522, 0.942); relaxed (-1.810, -0.526, 1.081); force (-18.3, -6.3, 5.3); work (1.0)
H13: at (-0.452, 1.942, 1.548); relaxed (-0.613, 1.841, 1.540); force (-18.0, -21.3, -55.0); work (2.7)
H14: at (-0.253, 2.881, -1.068); relaxed (-0.470, 2.778, -0.916); force (-41.2, -70.0, 13.8); work (9.1)
H15: at (-0.709, 0.606, -2.567); relaxed (-0.747, 0.736, -2.653); force (-18.0, 16.6, -33.2); work (2.8)
H16: at (-1.159, -1.436, -1.200); relaxed (-1.050, -1.507, -1.285); force (-76.6, -175.7, -75.8); work (5.3)

Sum of the work: 132.1 kcal/mol. Energy above the relaxed shape: 147.1 kcal/mol